Bond dissociation enthalpy by substituent, calculated (gas phase, 298.15 K, from a machine-learned potential, ±3 kJ/mol)

substituent,molecule,product,bond dissociation enthalpy (kJ/mol)
methylsulfonyl,CS(=O)(=O)CC(C#N)C1CCC1,CS(=O)(=O)C[CH]C1CCC1 + [C]#N,485
trifluoromethyl,N#CC(CC(F)(F)F)C1CCC1,[C]#N + FC(F)(F)C[CH]C1CCC1,489
4-pyridyl,N#CC(Cc1ccncc1)C1CCC1,[C]#N + [CH](Cc1ccncc1)C1CCC1,500
H,CC(C#N)C1CCC1,C[CH]C1CCC1 + [C]#N,502
phenyl,N#CC(Cc1ccccc1)C1CCC1,[C]#N + [CH](Cc1ccccc1)C1CCC1,503
ethyl,CCCC(C#N)C1CCC1,CCC[CH]C1CCC1 + [C]#N,504

substituent,molecule,product,bond dissociation enthalpy (kJ/mol)
fluoro,O=C(CCc1ccccc1)c1cccc(F)c1,O=[C]CCc1ccccc1 + Fc1c[c]ccc1,409
methylthio,CSc1cccc(C(=O)CCc2ccccc2)c1,CSc1c[c]ccc1 + O=[C]CCc1ccccc1,410
H,O=C(CCc1ccccc1)c1ccccc1,O=[C]CCc1ccccc1 + [c]1ccccc1,410
chloro,O=C(CCc1ccccc1)c1cccc(Cl)c1,O=[C]CCc1ccccc1 + Clc1c[c]ccc1,410
bromo,O=C(CCc1ccccc1)c1cccc(Br)c1,O=[C]CCc1ccccc1 + Brc1c[c]ccc1,410
ethynyl,C#Cc1cccc(C(=O)CCc2ccccc2)c1,C#Cc1c[c]ccc1 + O=[C]CCc1ccccc1,411
methyl,Cc1cccc(C(=O)CCc2ccccc2)c1,Cc1c[c]ccc1 + O=[C]CCc1ccccc1,411
amino,Nc1cccc(C(=O)CCc2ccccc2)c1,Nc1c[c]ccc1 + O=[C]CCc1ccccc1,411
aminomethyl,NCc1cccc(C(=O)CCc2ccccc2)c1,NCc1c[c]ccc1 + O=[C]CCc1ccccc1,411
formyl,O=Cc1cccc(C(=O)CCc2ccccc2)c1,O=Cc1c[c]ccc1 + O=[C]CCc1ccccc1,412
hydroxy,O=C(CCc1ccccc1)c1cccc(O)c1,O=[C]CCc1ccccc1 + Oc1c[c]ccc1,412
methoxy,COc1cccc(C(=O)CCc2ccccc2)c1,COc1c[c]ccc1 + O=[C]CCc1ccccc1,412
mercapto,O=C(CCc1ccccc1)c1cccc(S)c1,O=[C]CCc1ccccc1 + Sc1c[c]ccc1,412
ethyl,CCc1cccc(C(=O)CCc2ccccc2)c1,CCc1c[c]ccc1 + O=[C]CCc1ccccc1,413
vinyl,C=Cc1cccc(C(=O)CCc2ccccc2)c1,C=Cc1c[c]ccc1 + O=[C]CCc1ccccc1,413
cyano,N#Cc1cccc(C(=O)CCc2ccccc2)c1,N#Cc1c[c]ccc1 + O=[C]CCc1ccccc1,413
hydroxymethyl,O=C(CCc1ccccc1)c1cccc(CO)c1,O=[C]CCc1ccccc1 + OCc1c[c]ccc1,417

substituent,molecule,product,bond dissociation enthalpy (kJ/mol)
hydroxy,Oc1ccc(-c2ccccc2)s1,Oc1c[c]c(-c2ccccc2)s1 + [H],480
chloro,Clc1ccc(-c2ccccc2)s1,Clc1c[c]c(-c2ccccc2)s1 + [H],480
acetoxy,CC(=O)Oc1ccc(-c2ccccc2)s1,CC(=O)Oc1c[c]c(-c2ccccc2)s1 + [H],480
methylthio,CSc1ccc(-c2ccccc2)s1,CSc1c[c]c(-c2ccccc2)s1 + [H],480
tert-butyl,CC(C)(C)c1ccc(-c2ccccc2)s1,CC(C)(C)c1c[c]c(-c2ccccc2)s1 + [H],480
cyclopropyl,c1ccc(-c2ccc(C3CC3)s2)cc1,[c]1cc(C2CC2)sc1-c1ccccc1 + [H],480
methyl,Cc1ccc(-c2ccccc2)s1,Cc1c[c]c(-c2ccccc2)s1 + [H],480
vinyl,C=Cc1ccc(-c2ccccc2)s1,C=Cc1c[c]c(-c2ccccc2)s1 + [H],480
isopropyl,CC(C)c1ccc(-c2ccccc2)s1,CC(C)c1c[c]c(-c2ccccc2)s1 + [H],480
mercapto,Sc1ccc(-c2ccccc2)s1,Sc1c[c]c(-c2ccccc2)s1 + [H],481
4-fluorophenyl,Fc1ccc(-c2ccc(-c3ccccc3)s2)cc1,Fc1ccc(-c2c[c]c(-c3ccccc3)s2)cc1 + [H],481
silyl,[SiH3]c1ccc(-c2ccccc2)s1,[SiH3]c1c[c]c(-c2ccccc2)s1 + [H],481
acetyl,CC(=O)c1ccc(-c2ccccc2)s1,CC(=O)c1c[c]c(-c2ccccc2)s1 + [H],481
ethynyl,C#Cc1ccc(-c2ccccc2)s1,C#Cc1c[c]c(-c2ccccc2)s1 + [H],482
carboxy,O=C(O)c1ccc(-c2ccccc2)s1,O=C(O)c1c[c]c(-c2ccccc2)s1 + [H],483
nitro,O=[N+]([O-])c1ccc(-c2ccccc2)s1,O=[N+]([O-])c1c[c]c(-c2ccccc2)s1 + [H],484
trifluoromethyl,FC(F)(F)c1ccc(-c2ccccc2)s1,FC(F)(F)c1c[c]c(-c2ccccc2)s1 + [H],485
cyano,N#Cc1ccc(-c2ccccc2)s1,N#Cc1c[c]c(-c2ccccc2)s1 + [H],485